## Reaction enthalpies from bond strengths, computed (gas phase, 298.15 K, bond dissociation enthalpies in kcal/mol, from a machine-learned potential, ±0.6 kcal/mol)

O=CCC=CCCc1ccccc1 + hydrogen chloride, Cl → O=CCC=CCCc1cccc(Cl)c1 + hydrogen, [H][H]; broken C-H in O=CCC=CCCc1ccccc1 112.4, Cl-H in hydrogen chloride, Cl 103.0; formed C-Cl in O=CCC=CCCc1cccc(Cl)c1 96.3, H-H in hydrogen, [H][H] 104.1; ΔH 215.4 - 200.4 = 15.0 kcal/mol